Computed proton affinities (isolated molecules, 298.15 K, machine-learned potential, ±0.5 kcal/mol)

C=C(COC=CC(F)(F)F)c1ccco1

{"ion_formed": "C=C(C[OH+]C=CC(F)(F)F)c1ccco1", "atom": "O", "proton_affinity_kcal_per_mol": 187.2}

C=C(COC=CC(F)F)C(=O)OC

{"ion_formed": "C=C(COC=CC(F)F)C(=[OH+])OC", "atom": "O", "proton_affinity_kcal_per_mol": 201.9}
{"ion_formed": "C=C(COC=CC(F)F)C(=O)[OH+]C", "atom": "O", "proton_affinity_kcal_per_mol": 190.3}

C=C(COC=CC(N)=O)C(N)=O

{"ion_formed": "C=C(COC=CC(N)=[OH+])C(N)=O", "atom": "O", "proton_affinity_kcal_per_mol": 232.5}
{"ion_formed": "C=C(COC=CC(N)=O)C(N)=[OH+]", "atom": "O", "proton_affinity_kcal_per_mol": 223.9}

C=C(COC=CC1CC1)C(C)=O

{"ion_formed": "C=C(COC=CC1CC1)C(C)=[OH+]", "atom": "O", "proton_affinity_kcal_per_mol": 208.8}

C=C(COC=CC1CCC1)c1ccncc1

{"ion_formed": "C=C(COC=CC1CCC1)c1cc[nH+]cc1", "atom": "N", "proton_affinity_kcal_per_mol": 228.9}
{"ion_formed": "C=C(C[OH+]C=CC1CCC1)c1ccncc1", "atom": "O", "proton_affinity_kcal_per_mol": 193.7}

C=C(COC=CC1CO1)N(C)C

{"ion_formed": "C=C(COC=CC1CO1)[NH+](C)C", "atom": "N", "proton_affinity_kcal_per_mol": 233.4}

C=C(COC=CC1CO1)P(C)C

{"ion_formed": "C=C(COC=CC1CO1)[PH+](C)C", "atom": "P", "proton_affinity_kcal_per_mol": 233.9}

C=C(COC=CC1CO1)SC

{"ion_formed": "C=C(COC=CC1C[OH+]1)SC", "atom": "O", "proton_affinity_kcal_per_mol": 214.8}
{"ion_formed": "C=C(COC=CC1CO1)[SH+]C", "atom": "S", "proton_affinity_kcal_per_mol": 201.7}

C=C(COC=CC1CO1)[N+](=O)[O-]

{"ion_formed": "C=C(C[OH+]C=CC1CO1)[N+](=O)[O-]", "atom": "O", "proton_affinity_kcal_per_mol": 190.2}

C=C(COC=CC=O)CC(=O)O

{"ion_formed": "C=C(COC=CC=[OH+])CC(=O)O", "atom": "O", "proton_affinity_kcal_per_mol": 216.7}

C=C(COC=CC=O)Cc1ccccc1

{"ion_formed": "C=C(COC=CC=[OH+])Cc1ccccc1", "atom": "O", "proton_affinity_kcal_per_mol": 216.2}

C=C(COC=CCC#N)C1CO1

{"ion_formed": "C=C(COC=CCC#N)C1C[OH+]1", "atom": "O", "proton_affinity_kcal_per_mol": 212.4}
{"ion_formed": "C=C(C[OH+]C=CCC#N)C1CO1", "atom": "O", "proton_affinity_kcal_per_mol": 197.8}
{"ion_formed": "C=C(COC=CCC#[NH+])C1CO1", "atom": "N", "proton_affinity_kcal_per_mol": 194.2}